Torsional energies (computed, isolated molecules, the rest relaxed at each angle, atoms numbered as in the SMILES, hydrogens last, ±0.004 eV)

**CCOC=O**

C2-O3-C4-O5 angle (degrees)  relative energy (eV)
-120                         0.458
-60                          0.411
0                            0.000
60                           0.411
120                          0.458
180                          0.218

**CC#CCc1ccccc1**

C3-C4-C5-C6 angle (degrees)  relative energy (eV)
-120                         0.018
-60                          0.018
0                            0.000
60                           0.018
120                          0.018
180                          0.000